Bond lengths and angles, calculated (isolated molecules, atoms numbered as in the SMILES, hydrogens last)

c1cnn(CCC[C@@H]2CO[C@@H]3CCNC[C@@H]3C2)c1:

bond: length (Å)
C1:C2: 1.405
C2:N3: 1.332
N3:N4: 1.345
N4-C5: 1.450
C5-C6: 1.525
C6-C7: 1.527
C7-C8: 1.525
C8-C9: 1.531
C9-O10: 1.424
O10-C11: 1.423
C11-C12: 1.518
C12-C13: 1.523
C13-N14: 1.459
N14-C15: 1.456
C15-C16: 1.532
C16-C17: 1.541
N4:C18: 1.351
C18:C1: 1.379
C17-C8: 1.524
C16-C11: 1.531

angle: value (degrees)
C2-C1-C18: 104.3
C1-C2-N3: 111.7
C2-N3-N4: 104.8
N3-N4-C5: 119.9
N3-N4-C18: 112.3
C5-N4-C18: 127.6
N4-C5-C6: 112.4
C5-C6-C7: 113.8
C6-C7-C8: 114.8
C7-C8-C9: 111.4
C7-C8-C17: 111.4
C9-C8-C17: 108.9
C8-C9-O10: 113.4
C9-O10-C11: 111.7

c1cnn(CCC[C@@H]2CO[C@H]3CCNC[C@@H]3C2)c1:

bond: length (Å)
C1:C2: 1.405
C2:N3: 1.332
N3:N4: 1.345
N4-C5: 1.449
C5-C6: 1.524
C6-C7: 1.526
C7-C8: 1.526
C8-C9: 1.524
C9-O10: 1.416
O10-C11: 1.416
C11-C12: 1.512
C12-C13: 1.529
C13-N14: 1.460
N14-C15: 1.458
C15-C16: 1.527
C16-C17: 1.522
N4:C18: 1.351
C18:C1: 1.379
C17-C8: 1.527
C16-C11: 1.522

angle: value (degrees)
C2-C1-C18: 104.3
C1-C2-N3: 111.7
C2-N3-N4: 104.8
N3-N4-C5: 119.9
N3-N4-C18: 112.3
C5-N4-C18: 127.5
N4-C5-C6: 112.2
C5-C6-C7: 113.7
C6-C7-C8: 115.1
C7-C8-C9: 109.1
C7-C8-C17: 113.3
C9-C8-C17: 109.3
C8-C9-O10: 112.9
C9-O10-C11: 111.3